Computed tautomeric equilibria (gas phase, 298.15 K, ±2 kJ/mol)

{"tautomer_a": "FC(F)(F)Oc1nnc[nH]1", "tautomer_b": "FC(F)(F)Oc1nc[nH]n1", "delta_h_a_to_b_kj_per_mol": -32, "delta_g_a_to_b_kj_per_mol": -31}
{"tautomer_a": "FC(F)(F)Oc1ncn[nH]1", "tautomer_b": "FC(F)(F)Oc1nc[nH]n1", "delta_h_a_to_b_kj_per_mol": -4, "delta_g_a_to_b_kj_per_mol": -4}
{"tautomer_a": "NC(C=[N+]([O-])O)CC(F)(F)F", "tautomer_b": "NC(C[N+](=O)[O-])CC(F)(F)F", "delta_h_a_to_b_kj_per_mol": -45, "delta_g_a_to_b_kj_per_mol": -45}
{"tautomer_a": "CSc1cccc(C(O)=CC(C)C)c1", "tautomer_b": "CSc1cccc(C(=O)CC(C)C)c1", "delta_h_a_to_b_kj_per_mol": -49, "delta_g_a_to_b_kj_per_mol": -48}